Molecules relaxed and distorted, calculated positions (Å). Atoms in the order of the SMILES, hydrogens last

**FC(F)CO[SiH2]c1ccncc1**

268 meV higher:
atom	x (Å)	y (Å)	z (Å)
F1	2.858	0.274	-2.509
C2	2.353	-0.673	-1.670
F3	1.194	-1.097	-2.145
C4	2.164	-0.066	-0.318
O5	1.780	-1.072	0.621
Si6	0.256	-1.584	0.819
C7	-0.979	-0.172	0.666
C8	-1.176	0.711	1.743
C9	-2.068	1.753	1.533
N10	-2.726	1.970	0.374
C11	-2.475	1.152	-0.659
C12	-1.628	0.076	-0.530
H13	3.059	-1.542	-1.692
H14	3.141	0.308	0.041
H15	1.512	0.736	-0.383
H16	-0.135	-2.640	-0.123
H17	0.244	-2.100	2.230
H18	-0.712	0.603	2.668
H19	-2.275	2.485	2.327
H20	-3.009	1.387	-1.559
H21	-1.427	-0.554	-1.391

Relaxed:
atom	x (Å)	y (Å)	z (Å)
F1	2.867	0.276	-2.506
C2	2.393	-0.675	-1.665
F3	1.182	-1.077	-2.143
C4	2.215	-0.078	-0.291
O5	1.795	-1.063	0.619
Si6	0.248	-1.585	0.838
C7	-0.949	-0.170	0.654
C8	-1.204	0.714	1.707
C9	-2.085	1.773	1.516
N10	-2.720	2.007	0.365
C11	-2.480	1.163	-0.642
C12	-1.616	0.078	-0.548
H13	3.061	-1.533	-1.685
H14	3.174	0.315	0.045
H15	1.501	0.745	-0.368
H16	-0.110	-2.638	-0.128
H17	0.219	-2.108	2.212
H18	-0.730	0.585	2.671
H19	-2.293	2.465	2.322
H20	-3.005	1.367	-1.567
H21	-1.465	-0.561	-1.409

**C#C[C@H](N)C(=O)NCCl**

Relaxed:
atom	x (Å)	y (Å)	z (Å)
C1	-0.948	0.380	-2.966
C2	-0.195	0.457	-2.030
C3	0.732	0.521	-0.901
N4	1.521	-0.712	-0.837
C5	-0.079	0.723	0.391
O6	-0.425	1.824	0.757
N7	-0.387	-0.437	1.031
C8	-1.036	-0.427	2.286
Cl9	0.132	-0.433	3.667
H10	-1.618	0.325	-3.787
H11	1.335	1.426	-1.000
H12	2.384	-0.545	-0.335
H13	1.764	-1.014	-1.770
H14	0.082	-1.264	0.695
H15	-1.648	-1.310	2.416
H16	-1.615	0.484	2.382

4666 meV higher:
atom	x (Å)	y (Å)	z (Å)
C1	-0.976	0.357	-3.028
C2	-0.179	0.417	-2.071
C3	0.789	0.459	-0.855
N4	1.494	-0.737	-0.826
C5	-0.060	0.788	0.356
O6	-0.450	1.854	0.700
N7	-0.387	-0.461	0.964
C8	-1.009	-0.410	2.408
Cl9	-0.001	-0.473	3.425
H10	-1.449	0.193	-3.758
H11	1.340	1.403	-1.038
H12	2.301	-0.580	-0.385
H13	1.823	-1.047	-1.907
H14	0.138	-1.208	0.724
H15	-1.577	-1.322	2.429
H16	-1.676	0.445	2.338